**Computed torsional profiles (isolated molecules, the rest relaxed at each angle, atoms numbered as in the SMILES, hydrogens last, from a machine-learned potential, ±0.4 kJ/mol)**

NC[N+](=O)[O-]

N1-C2-N3-O4 angle (degrees): relative energy (kJ/mol)
-165: 0.4
-150: 1.7
-135: 3.5
-120: 5.4
-105: 6.8
-90: 7.5
-75: 7.0
-60: 5.5
-45: 3.4
-30: 1.5
-15: 0.4
0: 0.0
15: 0.4
30: 1.5
45: 3.4
60: 5.5
75: 7.0
90: 7.5
105: 6.8
120: 5.4
135: 3.5
150: 1.7
165: 0.4
180: 0.0

FC(F)(F)O[C@@H]1CCO1

F1-C2-O5-C6 angle (degrees): relative energy (kJ/mol)
-165: 2.8
-150: 6.2
-135: 8.8
-120: 10.0
-105: 8.3
-90: 4.3
-75: 0.7
-60: 0.0
-45: 2.7
-30: 6.0
-15: 8.6
0: 10.0
15: 8.4
30: 4.4
45: 0.9
60: 0.0
75: 2.6
90: 6.0
105: 8.6
120: 10.0
135: 8.4
150: 4.5
165: 0.9
180: 0.0

O=C1NC(=O)[C@@H](C2CCC2)N1

C4-C6-C7-C8 angle (degrees): relative energy (kJ/mol)
-165: 3.5
-150: 8.6
-135: 15.1
-120: 18.6
-105: 16.3
-90: 10.1
-75: 4.2
-60: 2.2
-45: 4.6
-30: 9.8
-15: 15.7
0: 18.7
15: 16.8
30: 10.3
45: 3.3
60: 0.0
75: 1.8
90: 6.4
105: 12.9
120: 17.4
135: 16.8
150: 11.4
165: 5.2
180: 2.3